## Isomers, computed (isolated molecules, 298.15 K)

### C8H11FN2O (±0.01 eV)

isomer: enthalpy above the lowest of these (eV)
C#C[C@]1(NO)C[C@H](F)[C@@]2(N)C[C@H]21: 0.013
C#C[C@]1(NO)C[C@H](F)[C@]2(N)C[C@@H]21: 0.000

### C15H18N2OS2 (±0.013 eV)

CSc1c(/C=N\[C@H]2CSCO2)cc(C#N)cc1C(C)C: 0.322
CSc1c(/C=N/[C@H]2CSCO2)cc(C#N)cc1C(C)C: 0.000

### C12H15NO (±0.03 eV)

C(=C\c1ccncc1)/OCC1CCC1: 1.229
COc1ccc(/C=N/CC2CC2)cc1: 1.185
C=CC/C=N/Cc1ccc(OC)cc1: 1.117
Nc1ccc(/C=C/OCC2CC2)cc1: 1.070
C=C[C@H](CN)O/C=C\c1ccccc1: 0.928
C=CC/C=C/OCc1ccc(N)cc1: 0.905
C=C[C@H](C)O/C=C\c1ccc(N)cc1: 0.662
NCCC(=O)/C=C/Cc1ccccc1: 0.000

### C6H9NO3 (±0.009 eV)

CC(=O)CC/C=C\[N+](=O)[O-]: 0.044
CC(=O)CC/C=C/[N+](=O)[O-]: 0.000

### C5H7NO4 (±0.009 eV)

C/C(O)=C\C(=O)C[N+](=O)[O-]: 0.403
C/C(O)=C/C(=O)C[N+](=O)[O-]: 0.000

### C11H14O (±0.01 eV)

C=CC[C@@H]1C=C[C@@H]([C@H]2CO2)C=C1: 0.001
C=CC[C@@H]1C=C[C@H]([C@H]2CO2)C=C1: 0.000